## Isomers, calculated (isolated molecules, 298.15 K)

### C13H15F3 (±3 kJ/mol)

isomer,relative enthalpy (kJ/mol)
FC(F)(F)[C@H]1CCC[C@@H](c2ccccc2)C1,0.0
FC(F)(F)[C@H]1CCCC[C@@H]1c1ccccc1,8.4
FC(F)(F)[C@H]1CCC[C@@H]1Cc1ccccc1,18.8
CC(C)(C)/C=C/c1ccc(C(F)(F)F)cc1,69.6
C/C(=C/C(C)C)c1ccc(C(F)(F)F)cc1,75.8
C=CCCCCc1ccc(C(F)(F)F)cc1,101.4

### C8H9NO (±0.8 kJ/mol)

isomer,relative enthalpy (kJ/mol)
CC(=O)/C(=C/C#N)C1CC1,0.0
CC(=O)/C(=C\C#N)C1CC1,4.8